# Calculated heats of reaction (gas phase, 298.15 K, ±0.6 kcal/mol)

| reaction | heat of reaction (kcal/mol) | ΔG (kcal/mol) | log10 K |
| --- | --- | --- | --- |
| OCCC1CCNCC1 = O=CCC1CCNCC1 + hydrogen ([H][H]) | 16.6 | 7.6 | -5.5 |
| OCCC1CCNCC1 + methane (C) = CCC1CCNCC1 + methanol (CO) | 5.7 | 3.7 | -2.7 |
| OCCC1CCNCC1 + chlorine (ClCl) = OCC(Cl)C1CCNCC1 + hydrogen chloride (Cl) | -32.1 | -31.1 | 22.8 |
| OCCC1CCNCC1 + methane (C) = CC1CCNCC1 + ethanol (CCO) | 2.1 | 0.1 | -0.1 |